**Computed bonds broken and formed (gas phase, 298.15 K, bond dissociation enthalpies in kJ/mol, from a machine-learned potential, ±2 kJ/mol)**

CS(=O)(=O)c1cc(C(N)=O)[nH]n1 + [H][H] (hydrogen) -> CS(=O)(=O)c1cc(C=O)[nH]n1 + N (ammonia)
Broken: C-N in CS(=O)(=O)c1cc(C(N)=O)[nH]n1 429.7, H-H in [H][H] (hydrogen) 435.4
Formed: C-H in CS(=O)(=O)c1cc(C=O)[nH]n1 388.9, N-H in N (ammonia) 448.6
ΔH = 865.1 - 837.5 = 27.6 kJ/mol

CS(=O)(=O)c1ccn[nH]1 + ClCl (chlorine) -> Cl (hydrogen chloride) + CS(=O)(=O)c1[nH]ncc1Cl
Broken: H-C in CS(=O)(=O)c1ccn[nH]1 509.2, Cl-Cl in ClCl (chlorine) 242.0
Formed: H-Cl in Cl (hydrogen chloride) 431.1, C-Cl in CS(=O)(=O)c1[nH]ncc1Cl 423.8
ΔH = 751.2 - 854.9 = -103.7 kJ/mol

CSc1cc(Br)n[nH]1 + C (methane) -> CSc1cc(C)n[nH]1 + Br (hydrogen bromide)
Broken: C-Br in CSc1cc(Br)n[nH]1 349.6, C-H in C (methane) 438.0
Formed: C-C in CSc1cc(C)n[nH]1 452.6, Br-H in Br (hydrogen bromide) 364.7
ΔH = 787.6 - 817.3 = -29.7 kJ/mol